## Computed isomers (isolated molecules, 298.15 K)

### C4H6O3S (±0.016 eV)

| isomer | relative enthalpy (eV) |
| --- | --- |
| O=CCOC(=O)CS | 0.734 |
| O=CCC(=O)OCS | 0.645 |
| CC(=O)OC(=O)CS | 0.022 |
| O=C(O)CC(=O)CS | 0.000 |

### C11H20N2O2S (±0.011 eV)

| isomer | relative enthalpy (eV) |
| --- | --- |
| COC(=O)[C@@H]1CC[C@@]2(CSC)CNN[C@@H]2C1 | 0.218 |
| COC(=O)[C@@H]1CC[C@]2(CSC)CNN[C@H]2C1 | 0.185 |
| COC(=O)[C@@H]1CC[C@]2(CSC)CNN[C@@H]2C1 | 0.067 |
| COC(=O)[C@@H]1CC[C@@]2(CSC)CNN[C@H]2C1 | 0.000 |

### C6H12NPS (±0.008 eV)

| isomer | relative enthalpy (eV) |
| --- | --- |
| CS/C=C\C=N/P(C)C | 0.123 |
| CS/C=C\C=N\P(C)C | 0.025 |
| CS/C=C/C=N/P(C)C | 0.009 |
| CS/C=C/C=N\P(C)C | 0.000 |

### C13H13ClO (±0.03 eV)

| isomer | relative enthalpy (eV) |
| --- | --- |
| C=CCCC(=O)/C=C/c1ccc(Cl)cc1 | 0.629 |
| C=C/C=C(\CC)C(=O)c1ccc(Cl)cc1 | 0.483 |
| C=C(/C=C/c1ccc(Cl)cc1)CC(C)=O | 0.353 |
| Cc1ccc(C[C@@H](Cl)c2ccco2)cc1 | 0.000 |

### C14H12O (±0.03 eV)

| isomer | relative enthalpy (eV) |
| --- | --- |
| C#CCc1ccc(Cc2ccccc2)o1 | 2.125 |
| CC#CCc1cccc(-c2ccco2)c1 | 1.911 |
| CC#Cc1ccc(Cc2ccccc2)o1 | 1.888 |
| C(=C/c1ccccc1)/Oc1ccccc1 | 0.699 |
| O=Cc1cccc2ccc(C3CC3)cc12 | 0.553 |
| O=Cc1ccc2cccc(C3CC3)c2c1 | 0.522 |
| C=Cc1ccc2cccc(C(C)=O)c2c1 | 0.066 |
| C=Cc1cccc2ccc(C(C)=O)cc12 | 0.000 |

### C6H12N2O2 (±0.009 eV)

| isomer | relative enthalpy (eV) |
| --- | --- |
| N[C@@H]1CCC[C@H]([N+](=O)[O-])C1 | 0.008 |
| N[C@@H]1CCC[C@@H]([N+](=O)[O-])C1 | 0.000 |

### C12H11ClN2O2 (±0.03 eV)

| isomer | relative enthalpy (eV) |
| --- | --- |
| CC(=O)c1ccc(Cl)c2cc(O)cc(NN)c12 | 1.834 |
| CC(=O)O[C@@H](c1ccccc1)c1cc(Cl)[nH]n1 | 1.387 |
| CC(=O)Nc1cc2cc(N)cc(O)c2cc1Cl | 0.000 |

### C9H12N2 (±0.009 eV)

| isomer | relative enthalpy (eV) |
| --- | --- |
| NC[C@@H]1N[C@@H]1c1ccccc1 | 0.045 |
| NC[C@@H]1N[C@H]1c1ccccc1 | 0.000 |